**Effects of one substituent, computed (isolated molecules, 298.15 K, ±0.6 kcal/mol)**

Bond dissociation enthalpy

substituent      molecule                       product                            bond dissociation enthalpy (kcal/mol)
dimethylamino    CN(C)c1cncc(C#N)c1             CN(C)c1[c]ncc(C#N)c1 + [H]         104.9
carbamoyl        N#Cc1cncc(C(N)=O)c1            N#Cc1cn[c]c(C(N)=O)c1 + [H]        105.5
tert-butyl       CC(C)(C)c1cncc(C#N)c1          CC(C)(C)c1[c]ncc(C#N)c1 + [H]      106.1
acetamido        CC(=O)Nc1cncc(C#N)c1           CC(=O)Nc1[c]ncc(C#N)c1 + [H]       106.5
methoxy          COc1cncc(C#N)c1                COc1[c]ncc(C#N)c1 + [H]            106.5
hydroxy          N#Cc1cncc(O)c1                 N#Cc1cn[c]c(O)c1 + [H]             106.7
cyclopropyl      N#Cc1cncc(C2CC2)c1             N#Cc1cn[c]c(C2CC2)c1 + [H]         106.8
amino            N#Cc1cncc(N)c1                 N#Cc1cn[c]c(N)c1 + [H]             106.9
vinyl            C=Cc1cncc(C#N)c1               C=Cc1[c]ncc(C#N)c1 + [H]           106.9
isopropyl        CC(C)c1cncc(C#N)c1             CC(C)c1[c]ncc(C#N)c1 + [H]         107.0
acetyl           CC(=O)c1cncc(C#N)c1            CC(=O)c1[c]ncc(C#N)c1 + [H]        107.0
methylthio       CSc1cncc(C#N)c1                CSc1[c]ncc(C#N)c1 + [H]            107.0
hydroxymethyl    N#Cc1cncc(CO)c1                N#Cc1cn[c]c(CO)c1 + [H]            107.1
benzyl           N#Cc1cncc(Cc2ccccc2)c1         N#Cc1cn[c]c(Cc2ccccc2)c1 + [H]     107.3
phenyl           N#Cc1cncc(-c2ccccc2)c1         N#Cc1cn[c]c(-c2ccccc2)c1 + [H]     107.3
aminomethyl      N#Cc1cncc(CN)c1                N#Cc1cn[c]c(CN)c1 + [H]            107.4
methyl           Cc1cncc(C#N)c1                 Cc1[c]ncc(C#N)c1 + [H]             107.5
ethyl            CCc1cncc(C#N)c1                CCc1[c]ncc(C#N)c1 + [H]            107.5
mercapto         N#Cc1cncc(S)c1                 N#Cc1cn[c]c(S)c1 + [H]             107.7
H                N#Cc1cccnc1 (3-cyanopyridine)  N#Cc1cc[c]nc1 + [H]                108.1
formyl           N#Cc1cncc(C=O)c1               N#Cc1cn[c]c(C=O)c1 + [H]           108.2
acetoxy          CC(=O)Oc1cncc(C#N)c1           CC(=O)Oc1[c]ncc(C#N)c1 + [H]       108.7
trifluoromethyl  N#Cc1cncc(C(F)(F)F)c1          N#Cc1cn[c]c(C(F)(F)F)c1 + [H]      108.8
fluoro           N#Cc1cncc(F)c1                 N#Cc1cn[c]c(F)c1 + [H]             108.9
methoxycarbonyl  COC(=O)c1cncc(C#N)c1           COC(=O)c1[c]ncc(C#N)c1 + [H]       109.0
ethynyl          C#Cc1cncc(C#N)c1               C#Cc1[c]ncc(C#N)c1 + [H]           109.0
carboxy          N#Cc1cncc(C(=O)O)c1            N#Cc1cn[c]c(C(=O)O)c1 + [H]        109.1
methylsulfonyl   CS(=O)(=O)c1cncc(C#N)c1        CS(=O)(=O)c1[c]ncc(C#N)c1 + [H]    109.2
bromo            N#Cc1cncc(Br)c1                N#Cc1cn[c]c(Br)c1 + [H]            109.2
chloro           N#Cc1cncc(Cl)c1                N#Cc1cn[c]c(Cl)c1 + [H]            109.3
cyano            N#Cc1cncc(C#N)c1               N#Cc1[c]ncc(C#N)c1 + [H]           109.5
nitro            N#Cc1cncc([N+](=O)[O-])c1      N#Cc1cn[c]c([N+](=O)[O-])c1 + [H]  110.2

substituent      molecule                        product                                  bond dissociation enthalpy (kcal/mol)
vinyl            C=CCOC(=O)C(O)OC(C)=O           C=C[CH]OC(=O)C(O)OC(C)=O + [H]           84.4
phenyl           CC(=O)OC(O)C(=O)OCc1ccccc1      CC(=O)OC(O)C(=O)O[CH]c1ccccc1 + [H]      87.2
ethynyl          C#CCOC(=O)C(O)OC(C)=O           C#C[CH]OC(=O)C(O)OC(C)=O + [H]           88.3
formyl           CC(=O)OC(O)C(=O)OCC=O           CC(=O)OC(O)C(=O)O[CH]C=O + [H]           89.3
acetyl           CC(=O)COC(=O)C(O)OC(C)=O        CC(=O)[CH]OC(=O)C(O)OC(C)=O + [H]        91.3
cyano            CC(=O)OC(O)C(=O)OCC#N           CC(=O)OC(O)C(=O)O[CH]C#N + [H]           91.3
methylthio       CSCOC(=O)C(O)OC(C)=O            CS[CH]OC(=O)C(O)OC(C)=O + [H]            95.0
carboxy          CC(=O)OC(O)C(=O)OCC(=O)O        CC(=O)OC(O)C(=O)O[CH]C(=O)O + [H]        95.5
carbamoyl        CC(=O)OC(O)C(=O)OCC(N)=O        CC(=O)OC(O)C(=O)O[CH]C(N)=O + [H]        95.5
dimethylamino    CC(=O)OC(O)C(=O)OCN(C)C         CC(=O)OC(O)C(=O)O[CH]N(C)C + [H]         96.9
methoxycarbonyl  COC(=O)COC(=O)C(O)OC(C)=O       COC(=O)[CH]OC(=O)C(O)OC(C)=O + [H]       97.0
mercapto         CC(=O)OC(O)C(=O)OCS             CC(=O)OC(O)C(=O)O[CH]S + [H]             97.6
amino            CC(=O)OC(O)C(=O)OCN             CC(=O)OC(O)C(=O)O[CH]N + [H]             97.7
benzyl           CC(=O)OC(O)C(=O)OCCc1ccccc1     CC(=O)OC(O)C(=O)O[CH]Cc1ccccc1 + [H]     97.8
methoxy          COCOC(=O)C(O)OC(C)=O            CO[CH]OC(=O)C(O)OC(C)=O + [H]            98.2
cyclopropyl      CC(=O)OC(O)C(=O)OCC1CC1         CC(=O)OC(O)C(=O)O[CH]C1CC1 + [H]         98.3
chloro           CC(=O)OC(O)C(=O)OCCl            CC(=O)OC(O)C(=O)O[CH]Cl + [H]            98.5
hydroxy          CC(=O)OC(O)C(=O)OCO             CC(=O)OC(O)C(=O)O[CH]O + [H]             98.5
methyl           CCOC(=O)C(O)OC(C)=O             C[CH]OC(=O)C(O)OC(C)=O + [H]             98.8
bromo            CC(=O)OC(O)C(=O)OCBr            CC(=O)OC(O)C(=O)O[CH]Br + [H]            99.2
ethyl            CCCOC(=O)C(O)OC(C)=O            CC[CH]OC(=O)C(O)OC(C)=O + [H]            99.2
tert-butyl       CC(=O)OC(O)C(=O)OCC(C)(C)C      CC(=O)OC(O)C(=O)O[CH]C(C)(C)C + [H]      99.2
isopropyl        CC(=O)OC(O)C(=O)OCC(C)C         CC(=O)OC(O)C(=O)O[CH]C(C)C + [H]         99.5
trifluoromethyl  CC(=O)OC(O)C(=O)OCC(F)(F)F      CC(=O)OC(O)C(=O)O[CH]C(F)(F)F + [H]      100.1
nitro            CC(=O)OC(O)C(=O)OC[N+](=O)[O-]  CC(=O)OC(O)C(=O)O[CH][N+](=O)[O-] + [H]  100.3
acetamido        CC(=O)NCOC(=O)C(O)OC(C)=O       CC(=O)N[CH]OC(=O)C(O)OC(C)=O + [H]       100.6
methylsulfonyl   CC(=O)OC(O)C(=O)OCS(C)(=O)=O    CC(=O)OC(O)C(=O)O[CH]S(C)(=O)=O + [H]    100.7
aminomethyl      CC(=O)OC(O)C(=O)OCCN            CC(=O)OC(O)C(=O)O[CH]CN + [H]            101.1
fluoro           CC(=O)OC(O)C(=O)OCF             CC(=O)OC(O)C(=O)O[CH]F + [H]             101.3
acetoxy          CC(=O)OCOC(=O)C(O)OC(C)=O       CC(=O)O[CH]OC(=O)C(O)OC(C)=O + [H]       101.5
hydroxymethyl    CC(=O)OC(O)C(=O)OCCO            CC(=O)OC(O)C(=O)O[CH]CO + [H]            101.5

Proton affinity

substituent      molecule                                     product                          proton affinity (kcal/mol)
nitro            COC(=O)c1cnccc1[N+](=O)[O-]                  COC(=O)c1c[nH+]ccc1[N+](=O)[O-]  209.6
cyano            COC(=O)c1cnccc1C#N                           COC(=O)c1c[nH+]ccc1C#N           210.8
trifluoromethyl  COC(=O)c1cnccc1C(F)(F)F                      COC(=O)c1c[nH+]ccc1C(F)(F)F      213.0
methylsulfonyl   COC(=O)c1cnccc1S(C)(=O)=O                    COC(=O)c1c[nH+]ccc1S(C)(=O)=O    213.7
formyl           COC(=O)c1cnccc1C=O                           COC(=O)c1c[nH+]ccc1C=O           215.8
carboxy          COC(=O)c1cnccc1C(=O)O                        COC(=O)c1c[nH+]ccc1C(=O)O        216.9
fluoro           COC(=O)c1cnccc1F                             COC(=O)c1c[nH+]ccc1F             218.0
chloro           COC(=O)c1cnccc1Cl                            COC(=O)c1c[nH+]ccc1Cl            218.5
bromo            COC(=O)c1cnccc1Br                            COC(=O)c1c[nH+]ccc1Br            218.6
carbamoyl        COC(=O)c1cnccc1C(N)=O                        COC(=O)c1c[nH+]ccc1C(N)=O        218.7
acetyl           COC(=O)c1cnccc1C(C)=O                        COC(=O)c1c[nH+]ccc1C(C)=O        218.9
methoxycarbonyl  COC(=O)c1ccncc1C(=O)OC                       COC(=O)c1cc[nH+]cc1C(=O)OC       219.1
H                COC(=O)c1cccnc1 (3-methoxycarbonylpyridine)  COC(=O)c1ccc[nH+]c1              220.6
ethynyl          C#Cc1ccncc1C(=O)OC                           C#Cc1cc[nH+]cc1C(=O)OC           221.4
acetoxy          COC(=O)c1cnccc1OC(C)=O                       COC(=O)c1c[nH+]ccc1OC(C)=O       223.3
hydroxymethyl    COC(=O)c1cnccc1CO                            COC(=O)c1c[nH+]ccc1CO            224.0
methyl           COC(=O)c1cnccc1C                             COC(=O)c1c[nH+]ccc1C             224.3
vinyl            C=Cc1ccncc1C(=O)OC                           C=Cc1cc[nH+]cc1C(=O)OC           224.6
mercapto         COC(=O)c1cnccc1S                             COC(=O)c1c[nH+]ccc1S             224.8
ethyl            CCc1ccncc1C(=O)OC                            CCc1cc[nH+]cc1C(=O)OC            225.1
hydroxy          COC(=O)c1cnccc1O                             COC(=O)c1c[nH+]ccc1O             225.6
isopropyl        COC(=O)c1cnccc1C(C)C                         COC(=O)c1c[nH+]ccc1C(C)C         225.9
phenyl           COC(=O)c1cnccc1-c1ccccc1                     COC(=O)c1c[nH+]ccc1-c1ccccc1     225.9
tert-butyl       COC(=O)c1cnccc1C(C)(C)C                      COC(=O)c1c[nH+]ccc1C(C)(C)C      226.0
benzyl           COC(=O)c1cnccc1Cc1ccccc1                     COC(=O)c1c[nH+]ccc1Cc1ccccc1     226.5
aminomethyl      COC(=O)c1cnccc1CN                            COC(=O)c1c[nH+]ccc1CN            226.5
cyclopropyl      COC(=O)c1cnccc1C1CC1                         COC(=O)c1c[nH+]ccc1C1CC1         228.0
methylthio       COC(=O)c1cnccc1SC                            COC(=O)c1c[nH+]ccc1SC            228.2
methoxy          COC(=O)c1cnccc1OC                            COC(=O)c1c[nH+]ccc1OC            228.5
acetamido        COC(=O)c1cnccc1NC(C)=O                       COC(=O)c1c[nH+]ccc1NC(C)=O       229.3
amino            COC(=O)c1cnccc1N                             COC(=O)c1c[nH+]ccc1N             233.7
dimethylamino    COC(=O)c1cnccc1N(C)C                         COC(=O)c1c[nH+]ccc1N(C)C         237.8